Computed conformers (gas phase, atoms numbered as in the SMILES, hydrogens last, ±0.004 eV)

**C1CCOCOC1**

conformer: shape; relative energy (eV)
- 1: differs in other angles; 0.000
- 2: differs in other angles; 0.106
- 3: differs in other angles; 0.134

**O=C(Cc1ccc2cnnnc2c1)c1ncnc2cccnc12**

conformer: shape | relative energy (eV)
- 1: O1-C2-C3-C4 145°; C2-C3-C4-C5 -64°; O1-C2-C14-N15 -59° | 0.000
- 2: O1-C2-C3-C4 -119°; C2-C3-C4-C5 76°; O1-C2-C14-N15 -114° | 0.001
- 3: O1-C2-C3-C4 -115°; C2-C3-C4-C5 77°; O1-C2-C14-N15 -114° | 0.001
- 4: O1-C2-C3-C4 -120°; C2-C3-C4-C5 68°; O1-C2-C14-N15 -118° | 0.002
- 5: O1-C2-C3-C4 -136°; C2-C3-C4-C5 -108°; O1-C2-C14-N15 -108° | 0.004

**N#CC[C@H]1C(=O)NC(=O)[C@H]1c1ccc(N)cc1**

- 1: C2-C3-C4-C5 170°; C8-C10-C11-C12 -145°; C13-C14-N15-H25 25° | 0.000
- 2: C2-C3-C4-C5 171°; C8-C10-C11-C12 40°; C13-C14-N15-H25 26° | 0.003
- 3: C2-C3-C4-C5 -54°; C8-C10-C11-C12 -156°; C13-C14-N15-H25 158° | 0.052
- 4: C2-C3-C4-C5 76°; C8-C10-C11-C12 -133°; C13-C14-N15-H25 157° | 0.122

**c1cc(S[C@H]2[C@H](COc3nnn[nH]3)C[C@H]3CCCC[C@H]32)cnn1**

- 1: C2-C3-S4-C5 -128°; C3-S4-C5-C6 68°; C5-C6-C7-O8 59°; C6-C7-O8-C9 -171°; C7-O8-C9-N10 -6°; C14 on C15 axial; C5 on C20 equatorial; hydrogen bond N13-H···N22 2.05 Å | 0.000
- 2: C2-C3-S4-C5 -113°; C3-S4-C5-C6 72°; C5-C6-C7-O8 62°; C6-C7-O8-C9 178°; C7-O8-C9-N10 1°; C14 on C15 axial; C5 on C20 equatorial; hydrogen bond N13-H···N23 2.12 Å | 0.026
- 3: C2-C3-S4-C5 169°; C3-S4-C5-C6 173°; C5-C6-C7-O8 180°; C6-C7-O8-C9 -78°; C7-O8-C9-N10 -2°; C14 on C15 axial; C5 on C20 equatorial | 0.145
- 4: C2-C3-S4-C5 1°; C3-S4-C5-C6 162°; C5-C6-C7-O8 -58°; C6-C7-O8-C9 -109°; C7-O8-C9-N10 6°; C14 on C15 axial; C5 on C20 equatorial | 0.146
- 5: C2-C3-S4-C5 170°; C3-S4-C5-C6 172°; C5-C6-C7-O8 173°; C6-C7-O8-C9 175°; C7-O8-C9-N10 -2°; C14 on C15 axial; C5 on C20 equatorial | 0.153

**c1cc(S[C@H]2[C@H](COc3nnn[nH]3)C[C@@H]3CCCC[C@H]32)cnn1**

- 1: C2-C3-S4-C5 -123°; C3-S4-C5-C6 63°; C5-C6-C7-O8 66°; C6-C7-O8-C9 -172°; C7-O8-C9-N10 -6°; C14 on C15 equatorial; C5 on C20 equatorial; hydrogen bond N13-H···N22 2.11 Å | 0.000
- 2: C2-C3-S4-C5 85°; C3-S4-C5-C6 78°; C5-C6-C7-O8 77°; C6-C7-O8-C9 -101°; C7-O8-C9-N10 3°; C14 on C15 equatorial; C5 on C20 equatorial | 0.104
- 3: C2-C3-S4-C5 -101°; C3-S4-C5-C6 65°; C5-C6-C7-O8 -171°; C6-C7-O8-C9 -74°; C7-O8-C9-N10 -1°; C14 on C15 equatorial; C5 on C20 equatorial | 0.214
- 4: C2-C3-S4-C5 169°; C3-S4-C5-C6 163°; C5-C6-C7-O8 65°; C6-C7-O8-C9 179°; C7-O8-C9-N10 -1°; C14 on C15 equatorial; C5 on C20 equatorial | 0.238

**c1cc(S[C@H]2[C@@H](COc3nnn[nH]3)C[C@H]3CCCC[C@H]32)cnn1**

- 1: C2-C3-S4-C5 -178°; C3-S4-C5-C6 77°; C5-C6-C7-O8 -81°; C6-C7-O8-C9 151°; C7-O8-C9-N10 6°; C14 on C15 axial; C5 on C20 equatorial | 0.000
- 2: C2-C3-S4-C5 -14°; C3-S4-C5-C6 77°; C5-C6-C7-O8 -180°; C6-C7-O8-C9 77°; C7-O8-C9-N10 -2°; C14 on C15 axial; C5 on C20 equatorial | 0.059
- 3: C2-C3-S4-C5 -177°; C3-S4-C5-C6 72°; C5-C6-C7-O8 -180°; C6-C7-O8-C9 -174°; C7-O8-C9-N10 3°; C14 on C15 axial; C5 on C20 equatorial | 0.143
- 4: C2-C3-S4-C5 -48°; C3-S4-C5-C6 135°; C5-C6-C7-O8 59°; C6-C7-O8-C9 -171°; C7-O8-C9-N10 -8°; C14 on C15 axial; C5 on C20 equatorial | 0.254
- 5: C2-C3-S4-C5 -10°; C3-S4-C5-C6 95°; C5-C6-C7-O8 -153°; C6-C7-O8-C9 78°; C7-O8-C9-N10 -1° | 0.303